Torsional energies of CC#CCCCCl, calculated (gas phase, the rest relaxed at each angle, atoms numbered as in the SMILES, hydrogens last, ±0.004 eV):

{"c3_c4_c5_c6_angle_degrees": 0, "relative_energy_ev": 0.172}
{"c3_c4_c5_c6_angle_degrees": 30, "relative_energy_ev": 0.086}
{"c3_c4_c5_c6_angle_degrees": 60, "relative_energy_ev": 0.000}
{"c3_c4_c5_c6_angle_degrees": 90, "relative_energy_ev": 0.068}
{"c3_c4_c5_c6_angle_degrees": 120, "relative_energy_ev": 0.153}
{"c3_c4_c5_c6_angle_degrees": 150, "relative_energy_ev": 0.088}
{"c3_c4_c5_c6_angle_degrees": 180, "relative_energy_ev": 0.028}
{"c3_c4_c5_c6_angle_degrees": 210, "relative_energy_ev": 0.088}
{"c3_c4_c5_c6_angle_degrees": 240, "relative_energy_ev": 0.153}
{"c3_c4_c5_c6_angle_degrees": 270, "relative_energy_ev": 0.068}
{"c3_c4_c5_c6_angle_degrees": 300, "relative_energy_ev": 0.000}
{"c3_c4_c5_c6_angle_degrees": 330, "relative_energy_ev": 0.086}